## Calculated bonds broken and formed (isolated molecules, 298.15 K, bond dissociation enthalpies in kJ/mol, machine-learned potential, ±2 kJ/mol)

N#CC(N)(C[SiH3])Cc1ccccc1 + OO (hydrogen peroxide) -> N#CC(N)(CO)C[SiH3] + Oc1ccccc1 (phenol): ΔH -218.3 kJ/mol
  broken: C-C in N#CC(N)(C[SiH3])Cc1ccccc1 442.7, O-O in OO (hydrogen peroxide) 209.5
  formed: C-O in N#CC(N)(CO)C[SiH3] 404.6, C-O in Oc1ccccc1 (phenol) 465.9

OCCC(O)Cl + OO (hydrogen peroxide) -> OC(O)Cl + OCCO (ethylene glycol): ΔH -225.9 kJ/mol
  broken: C-C in OCCC(O)Cl 380.4, O-O in OO (hydrogen peroxide) 209.5
  formed: C-O in OC(O)Cl 415.3, C-O in OCCO (ethylene glycol) 400.5

C#CCNC(=O)Nc1ccc(F)cc1 + CCl (chloromethane) -> CNC(=O)Nc1ccc(F)cc1 + C#CCCl (chloromethylacetylene): ΔH 7.3 kJ/mol
  broken: N-C in C#CCNC(=O)Nc1ccc(F)cc1 317.0, C-Cl in CCl (chloromethane) 349.7
  formed: N-C in CNC(=O)Nc1ccc(F)cc1 368.1, C-Cl in C#CCCl (chloromethylacetylene) 291.3

CC(=O)Oc1ccc(S)cn1 + [H][H] (hydrogen) -> CC=O (acetaldehyde) + Oc1ccc(S)cn1: ΔH -7.0 kJ/mol
  broken: C-O in CC(=O)Oc1ccc(S)cn1 317.6, H-H in [H][H] (hydrogen) 435.4
  formed: C-H in CC=O (acetaldehyde) 372.9, O-H in Oc1ccc(S)cn1 387.1